# Electron affinities of radicals (calculated, gas phase, 298.15 K, machine-learned potential, ±0.5 kcal/mol)

radical	anion	electron affinity (kcal/mol)
C1=CC[N]C=C1	C1=CC[N-]C=C1	26.1
CC(=O)[CH]N1C=CC=CC1	CC(=O)[CH-]N1C=CC=CC1	40.3
[CH2]C(=O)CN1C=CC=CC1	[CH2-]C(=O)CN1C=CC=CC1	49.0